## Proton affinities (calculated, isolated molecules, 298.15 K, machine-learned potential, ±0.5 kcal/mol)

### CS(=O)(=O)C1CCCC(Cc2ccccc2)N1

{"ion_formed": "CS(=O)(=O)C1CCCC(Cc2ccccc2)[NH2+]1", "atom": "N", "proton_affinity_kcal_per_mol": 225.5}

### CS(=O)(=O)C1CCCC(Cl)N1

{"ion_formed": "CS(=O)(=O)C1CCCC(Cl)[NH2+]1", "atom": "N", "proton_affinity_kcal_per_mol": 209.2}
{"ion_formed": "CS(=O)(=[OH+])C1CCCC(Cl)N1", "atom": "O", "proton_affinity_kcal_per_mol": 197.1}

### CS(=O)(=O)C1CCCC(N)N1

{"ion_formed": "CS(=O)(=O)C1CCCC(N)[NH2+]1", "atom": "N", "proton_affinity_kcal_per_mol": 222.8}
{"ion_formed": "CS(=O)(=O)C1CCCC([NH3+])N1", "atom": "N", "proton_affinity_kcal_per_mol": 218.7}

### CS(=O)(=O)C1CCCC(O)N1

{"ion_formed": "CS(=O)(=O)C1CCCC(O)[NH2+]1", "atom": "N", "proton_affinity_kcal_per_mol": 217.0}

### CS(=O)(=O)C1CCCC(S(C)(=O)=O)N1

{"ion_formed": "CS(=O)(=O)C1CCCC(S(C)(=O)=O)[NH2+]1", "atom": "N", "proton_affinity_kcal_per_mol": 212.4}

### CS(=O)(=O)C1CCCC(S)N1

{"ion_formed": "CS(=O)(=O)C1CCCC(S)[NH2+]1", "atom": "N", "proton_affinity_kcal_per_mol": 216.7}
{"ion_formed": "CS(=O)(=[OH+])C1CCCC(S)N1", "atom": "O", "proton_affinity_kcal_per_mol": 198.3}

### CSC1CCCC(Br)N1

{"ion_formed": "CSC1CCCC(Br)[NH2+]1", "atom": "N", "proton_affinity_kcal_per_mol": 218.5}

### CSC1CCCC(C(=O)O)N1

{"ion_formed": "CSC1CCCC(C(=O)O)[NH2+]1", "atom": "N", "proton_affinity_kcal_per_mol": 224.6}
{"ion_formed": "C[SH+]C1CCCC(C(=O)O)N1", "atom": "S", "proton_affinity_kcal_per_mol": 203.0}